**Heats of reaction, calculated (gas phase, 298.15 K, ±1.5 to 3 kJ/mol)**

| reaction | heat of reaction (kJ/mol) | ΔG (kJ/mol) |
| --- | --- | --- |
| FCCBr ⇌ C=CF + hydrogen bromide (Br) | 62 | 19 |
| FCCBr + methane (C) ⇌ bromomethane (CBr) + CCF | 7 | 2 |
| FCCBr + hydrogen chloride (Cl) ⇌ FCCCl + hydrogen bromide (Br) | 7 | 7 |
| FCCBr + methane (C) ⇌ bromoethane (CCBr) + fluoromethane (CF) | 15 | 11 |
| C1NC2SCCC2CS1 + hydrogen peroxide (OO) ⇌ O=S1CCC2CSCNC21 + water (O) | -214 | -209 |
| C1NC2SCCC2CS1 + chlorine (ClCl) ⇌ ClC12CCSC1NCSC2 + hydrogen chloride (Cl) | -130 | -126 |
| C1NC2SCCC2CS1 + hydrogen peroxide (OO) ⇌ O=S1CNC2SCCC2C1 + water (O) | -204 | -199 |
| C1NC2SCCC2CS1 + chlorine (ClCl) ⇌ ClC1CSC2NCSCC12 + hydrogen chloride (Cl) | -126 | -124 |
| C=CC(N)N=C=O + methane (C) ⇌ ethylene (C=C) + CC(N)N=C=O | 14 | 10 |
| C=CC(N)N=C=O + chlorine (ClCl) ⇌ C=CC(N)(Cl)N=C=O + hydrogen chloride (Cl) | -130 | -127 |
| C=CC(N)N=C=O + hydrogen bromide (Br) ⇌ CC(Br)C(N)N=C=O | -89 | -42 |
| C=CC(N)N=C=O + bromine (BrBr) ⇌ NC(N=C=O)C(Br)CBr | -122 | -74 |
| CS(=O)CC(S)CC=O + methylamine (CN) ⇌ CN=CCC(S)CS(C)=O + water (O) | -15 | -12 |
| CS(=O)CC(S)CC=O + chlorine (ClCl) ⇌ CS(=O)CC(S)C(Cl)C=O + hydrogen chloride (Cl) | -111 | -108 |
| CS(=O)CC(S)CC=O + water (O) ⇌ CS(=O)CC(S)CC(O)O | -32 | 20 |
| CS(=O)CC(S)CC=O + hydrogen cyanide (C#N) ⇌ CS(=O)CC(S)CC(O)C#N | -61 | -10 |
| CSCNC(=O)CF + chlorine (ClCl) ⇌ CSC(Cl)NC(=O)CF + hydrogen chloride (Cl) | -114 | -112 |
| CSCNC(=O)CF + chlorine (ClCl) ⇌ O=C(CF)NCSCCl + hydrogen chloride (Cl) | -111 | -107 |
| CSCNC(=O)CF + methane (C) ⇌ CCF + CSCNC=O | 29 | 20 |
| CSCNC(=O)CF + water (O) ⇌ CSCN + O=C(O)CF | 40 | 34 |
| CC(=O)C=C(O)C(N)=O + bromine (BrBr) ⇌ CC(=O)C(Br)C(O)(Br)C(N)=O | -59 | -8 |
| CC(=O)C=C(O)C(N)=O + 1,3-butadiene (C=CC=C) ⇌ CC(=O)C1CC=CCC1(O)C(N)=O | -130 | -66 |
| CC(=O)C=C(O)C(N)=O + hydrogen bromide (Br) ⇌ CC(=O)CC(O)(Br)C(N)=O | -27 | 19 |
| CC(=O)C=C(O)C(N)=O + water (O) ⇌ CC(=O)C=C(O)C(=O)O + ammonia (N) | 23 | 24 |